**Computed geometry (isolated molecules, Å, at the energy minimum)**

20
C7H9N3O
H -0.681 -2.357 -0.457
N -2.992 -2.027 0.539
H 2.819 2.571 0.453
C 1.130 0.487 -0.469
C -2.282 -1.036 1.343
C 2.672 2.538 -0.625
H -3.704 -2.479 1.095
C -0.330 -1.357 -0.250
C 0.797 -0.824 -0.823
N 0.411 1.219 0.376
H -2.871 -0.161 1.624
H 3.564 2.870 -1.145
H -3.466 -1.576 -0.232
H 1.424 -1.361 -1.519
C -1.049 -0.543 0.634
H 1.831 3.195 -0.839
C 2.351 1.138 -1.054
O 3.031 0.518 -1.845
H -1.967 -1.521 2.269
N -0.687 0.706 0.926

Structure: CC(=O)c1ccc(CN)nn1

15
C6H5ClN2O
N 0.143 -0.217 1.141
C 0.121 1.159 -0.828
O -0.609 -1.194 -2.137
C -0.038 -0.064 -0.165
C -0.602 -2.573 -0.186
N 0.497 0.830 1.890
Cl 1.114 3.303 2.326
C -0.436 -1.289 -0.940
H 0.328 -2.830 0.320
H -0.891 -3.354 -0.879
C 0.482 2.240 -0.067
C 0.657 2.000 1.300
H 0.630 3.227 -0.475
H -1.352 -2.451 0.594
H -0.043 1.213 -1.894

Structure: CC(=O)c1ccc(Cl)nn1

21
C7H8N2O3S
H 3.237 -3.221 -0.517
H -2.024 0.596 1.982
O 3.269 -1.002 1.230
C -2.057 2.757 -1.601
O 1.648 -2.783 1.833
O -3.097 2.254 0.491
C -2.189 2.052 -0.286
C -1.134 1.041 0.081
N -0.177 0.828 -0.819
H 1.500 -3.117 -0.934
C 2.388 -2.555 -0.661
H -2.053 2.032 -2.413
N 0.788 -0.049 -0.548
C 0.757 -0.694 0.608
H -1.102 3.278 -1.649
C -1.207 0.378 1.311
H 2.613 -1.781 -1.387
C -0.223 -0.540 1.588
S 2.129 -1.801 0.907
H -0.188 -1.128 2.493
H -2.881 3.454 -1.711

Structure: CC(=O)c1ccc(S(C)(=O)=O)nn1

16
C6H6N2OS
N 0.004 1.728 0.658
C 0.062 -0.409 -0.201
N 0.559 0.820 -0.143
C 1.914 -0.877 -1.920
S -1.745 2.615 2.426
H 1.621 -0.020 -2.524
H -2.478 -0.132 1.997
C 0.741 -1.372 -1.129
O 0.321 -2.508 -1.210
H -0.859 3.547 2.054
C -1.044 -0.825 0.552
H 2.695 -0.526 -1.247
H -1.397 -1.841 0.461
C -1.622 0.100 1.379
H 2.280 -1.683 -2.547
C -1.052 1.383 1.394

Structure: CC(=O)c1ccc(S)nn1

23
C9H11N3
C 0.756 1.373 1.648
C 1.700 1.355 -0.668
H 1.496 1.200 -1.728
H -0.885 2.007 -1.332
H 2.057 2.376 -0.534
C 0.435 1.138 0.169
C -0.640 2.124 -0.276
N 0.633 -2.511 0.274
H -1.988 0.069 -0.806
C -1.264 -0.672 -0.508
C -0.552 -2.901 -0.205
C -0.765 -4.322 -0.281
H -0.272 3.140 -0.134
H 1.109 2.395 1.787
H -2.488 -2.383 -0.994
N 0.891 -1.218 0.370
H -0.131 1.231 2.267
N -0.989 -5.454 -0.364
H -1.554 2.019 0.309
H 1.527 0.685 1.987
C -0.015 -0.302 -0.003
C -1.546 -2.016 -0.615
H 2.483 0.665 -0.362

Structure: CC(C)(C)c1ccc(C#N)nn1

24
C9H12N2O
H -0.757 0.494 -2.523
C -1.333 -1.211 1.671
C -0.388 2.320 -0.507
C -0.788 -3.633 2.074
H -0.292 2.633 0.533
C -0.565 -2.336 1.386
H 0.879 -0.174 -2.520
H 0.618 1.536 -2.904
H 2.053 1.636 0.544
H 2.528 0.494 -0.719
H -0.112 -4.439 1.752
H -1.589 0.849 1.140
O -1.639 -3.794 2.917
C 0.441 1.074 -0.804
N 0.418 -2.343 0.488
C 0.285 0.705 -2.282
C 1.915 1.366 -0.504
N 0.701 -1.236 -0.182
H 2.256 2.199 -1.119
H -2.118 -1.270 2.412
C 0.004 -0.113 0.038
H -0.036 3.139 -1.133
H -1.445 2.165 -0.729
C -1.037 -0.063 0.973

Structure: CC(C)(C)c1ccc(C=O)nn1